## Conformers (calculated, isolated molecules, atoms numbered as in the SMILES, hydrogens last, machine-learned potential, ±0.4 kJ/mol)

### C=CN(c1nncs1)N(C=O)C(=O)N[C@H]1CC[C@H]2CSC[C@H]2C1

{"conformer": "1", "shape": "C1-C2-N3-C4 161°; C2-N3-C4-N5 -179°; C2-N3-N9-C10 -108°; N3-N9-C10-O11 -177°; N3-N9-C12-O13 -5°; N14 on C15 equatorial; C19 on C18 axial; C21 on C22 equatorial; hydrogen bond N14-H···O11 1.88 Å", "relative_energy_kj_per_mol": 0.0}
{"conformer": "2", "shape": "C1-C2-N3-C4 161°; C2-N3-C4-N5 180°; C2-N3-N9-C10 -105°; N3-N9-C10-O11 -179°; N3-N9-C12-O13 0°; N14 on C15 axial; C19 on C18 equatorial; C21 on C22 axial; hydrogen bond N14-H···O11 1.88 Å", "relative_energy_kj_per_mol": 1.2}
{"conformer": "3", "shape": "C1-C2-N3-C4 15°; C2-N3-C4-N5 -19°; C2-N3-N9-C10 -76°; N3-N9-C10-O11 -3°; N3-N9-C12-O13 179°; N14 on C15 equatorial; C19 on C18 axial; C21 on C22 equatorial", "relative_energy_kj_per_mol": 11.5}
{"conformer": "4", "shape": "C1-C2-N3-C4 -172°; C2-N3-C4-N5 -15°; C2-N3-N9-C10 -78°; N3-N9-C10-O11 -5°; N3-N9-C12-O13 -178°", "relative_energy_kj_per_mol": 19.7}
{"conformer": "5", "shape": "C1-C2-N3-C4 -15°; C2-N3-C4-N5 18°; C2-N3-N9-C10 77°; N3-N9-C10-O11 3°; N3-N9-C12-O13 179°", "relative_energy_kj_per_mol": 30.4}

### C=CN(c1nncs1)N(C=O)C(=O)N[C@H]1CC[C@H]2CSC[C@@H]2C1

{"conformer": "1", "shape": "C1-C2-N3-C4 162°; C2-N3-C4-N5 -18°; C2-N3-N9-C10 -93°; N3-N9-C10-O11 -2°; N3-N9-C12-O13 173°; N14 on C15 axial; C19 on C18 equatorial; C21 on C22 equatorial", "relative_energy_kj_per_mol": 0.0}
{"conformer": "2", "shape": "C1-C2-N3-C4 -166°; C2-N3-C4-N5 -13°; C2-N3-N9-C10 94°; N3-N9-C10-O11 -176°; N3-N9-C12-O13 -6°; hydrogen bond N14-H···O11 1.90 Å", "relative_energy_kj_per_mol": 30.9}
{"conformer": "3", "shape": "C1-C2-N3-C4 -173°; C2-N3-C4-N5 -14°; C2-N3-N9-C10 -79°; N3-N9-C10-O11 -5°; N3-N9-C12-O13 -179°", "relative_energy_kj_per_mol": 34.2}
{"conformer": "4", "shape": "C1-C2-N3-C4 162°; C2-N3-C4-N5 -180°; C2-N3-N9-C10 -108°; N3-N9-C10-O11 -178°; N3-N9-C12-O13 -3°; hydrogen bond N14-H···O11 1.90 Å", "relative_energy_kj_per_mol": 36.8}
{"conformer": "5", "shape": "C1-C2-N3-C4 -170°; C2-N3-C4-N5 -14°; C2-N3-N9-C10 -78°; N3-N9-C10-O11 -5°; N3-N9-C12-O13 -176°", "relative_energy_kj_per_mol": 40.5}

### CC(=O)N[C@H]1CS[C@H](OCc2cnccn2)[C@H]1Br

{"conformer": "1", "shape": "C1-C2-N4-C5 -177°; C2-N4-C5-C6 91°; S7-C8-O9-C10 69°; C8-O9-C10-C11 -179°; O9-C10-C11-C12 8°", "relative_energy_kj_per_mol": 0.0}
{"conformer": "2", "shape": "C1-C2-N4-C5 180°; C2-N4-C5-C6 98°; S7-C8-O9-C10 69°; C8-O9-C10-C11 -175°; O9-C10-C11-C12 9°", "relative_energy_kj_per_mol": 0.3}
{"conformer": "3", "shape": "C1-C2-N4-C5 173°; C2-N4-C5-C6 158°; S7-C8-O9-C10 68°; C8-O9-C10-C11 179°; O9-C10-C11-C12 4°", "relative_energy_kj_per_mol": 0.3}
{"conformer": "4", "shape": "C1-C2-N4-C5 -174°; C2-N4-C5-C6 85°; S7-C8-O9-C10 73°; C8-O9-C10-C11 -84°; O9-C10-C11-C12 -49°", "relative_energy_kj_per_mol": 6.4}

### FC(F)(F)c1occc1O[C@]12CCCCCN[C@H]1CCC2

{"conformer": "1", "shape": "F1-C2-C5-O6 -51°; C8-C9-O10-C11 -77°; C9-O10-C11-C12 -55°", "relative_energy_kj_per_mol": 0.0}
{"conformer": "2", "shape": "F1-C2-C5-O6 -56°; C8-C9-O10-C11 68°; C9-O10-C11-C12 -75°", "relative_energy_kj_per_mol": 6.7}
{"conformer": "3", "shape": "F1-C2-C5-O6 -52°; C8-C9-O10-C11 -79°; C9-O10-C11-C12 -63°", "relative_energy_kj_per_mol": 8.4}
{"conformer": "4", "shape": "F1-C2-C5-O6 -179°; C8-C9-O10-C11 -31°; C9-O10-C11-C12 -51°", "relative_energy_kj_per_mol": 9.1}
{"conformer": "5", "shape": "F1-C2-C5-O6 -72°; C8-C9-O10-C11 82°; C9-O10-C11-C12 -62°", "relative_energy_kj_per_mol": 10.3}

### CSC[C@H]1SC[C@H](S(N)(=O)=O)C[C@H]1C(C)(C)C

{"conformer": "1", "shape": "C1-S2-C3-C4 53°; S2-C3-C4-S5 42°; C6-C7-S8-N9 -79°; C7-S8-N9-H27 83°; C12-C13-C14-C15 44°; C3 on C4 axial; S8 on C7 axial; C14 on C13 equatorial", "relative_energy_kj_per_mol": 0.0}
{"conformer": "2", "shape": "C1-S2-C3-C4 63°; S2-C3-C4-S5 51°; C6-C7-S8-N9 172°; C7-S8-N9-H27 124°; C12-C13-C14-C15 47°", "relative_energy_kj_per_mol": 0.4}
{"conformer": "3", "shape": "C1-S2-C3-C4 -78°; S2-C3-C4-S5 168°; C6-C7-S8-N9 173°; C7-S8-N9-H27 -116°; C12-C13-C14-C15 -148°; C3 on C4 equatorial; S8 on C7 equatorial; C14 on C13 axial", "relative_energy_kj_per_mol": 1.2}
{"conformer": "4", "shape": "C1-S2-C3-C4 -67°; S2-C3-C4-S5 109°; C6-C7-S8-N9 64°; C7-S8-N9-H27 -122°; C12-C13-C14-C15 -52°", "relative_energy_kj_per_mol": 1.6}
{"conformer": "5", "shape": "C1-S2-C3-C4 -64°; S2-C3-C4-S5 179°; C6-C7-S8-N9 60°; C7-S8-N9-H27 -121°; C12-C13-C14-C15 41°; C3 on C4 equatorial; S8 on C7 equatorial; C14 on C13 axial", "relative_energy_kj_per_mol": 2.6}

### CSC[C@H]1SC[C@H](S(N)(=O)=O)C[C@@H]1C(C)(C)C

{"conformer": "1", "shape": "C1-S2-C3-C4 -76°; S2-C3-C4-S5 168°; C6-C7-S8-N9 -67°; C7-S8-N9-H27 123°; C12-C13-C14-C15 -71°", "relative_energy_kj_per_mol": 0.0}
{"conformer": "2", "shape": "C1-S2-C3-C4 -76°; S2-C3-C4-S5 168°; C6-C7-S8-N9 55°; C7-S8-N9-H27 -120°; C12-C13-C14-C15 49°", "relative_energy_kj_per_mol": 0.4}
{"conformer": "3", "shape": "C1-S2-C3-C4 -179°; S2-C3-C4-S5 169°; C6-C7-S8-N9 171°; C7-S8-N9-H27 119°; C12-C13-C14-C15 49°", "relative_energy_kj_per_mol": 3.5}
{"conformer": "4", "shape": "C1-S2-C3-C4 99°; S2-C3-C4-S5 -70°; C6-C7-S8-N9 61°; C7-S8-N9-H27 114°; C12-C13-C14-C15 40°; C3 on C4 equatorial; S8 on C7 equatorial; C14 on C13 equatorial", "relative_energy_kj_per_mol": 3.5}
{"conformer": "5", "shape": "C1-S2-C3-C4 99°; S2-C3-C4-S5 -71°; C6-C7-S8-N9 172°; C7-S8-N9-H27 120°; C12-C13-C14-C15 -80°; C3 on C4 equatorial; S8 on C7 equatorial; C14 on C13 equatorial", "relative_energy_kj_per_mol": 3.9}